**Bond dissociation enthalpies, calculated (isolated molecules, 298.15 K, ±2 kJ/mol)**

C=CC1CC(=O)NC1=O:

bond,radicals formed,bond dissociation enthalpy (kJ/mol)
C-C,[CH]=C (vinyl radical) + O=C1[CH]CC(=O)N1,394
C-H,[CH]=CC1CC(=O)NC1=O + [H] (hydrogen atom),463
C-H,C=[C]C1CC(=O)NC1=O + [H] (hydrogen atom),455
C-H,C=C[C]1CC(=O)NC1=O + [H] (hydrogen atom),329
C-H,C=CC1[CH]C(=O)NC1=O + [H] (hydrogen atom),399
N-H,C=CC1CC(=O)[N]C1=O + [H] (hydrogen atom),513

C=CCC1C(=O)NC(=O)C1C#N:

bond,radicals formed,bond dissociation enthalpy (kJ/mol)
C-C,[CH]=C (vinyl radical) + [CH2]C1C(=O)NC(=O)C1C#N,429
C-C,[CH2]C=C (allyl radical) + N#CC1[CH]C(=O)NC1=O,309
C-C,C=CCC1[CH]C(=O)NC1=O + [C]#N,462
C-H,[CH]=CCC1C(=O)NC(=O)C1C#N + [H] (hydrogen atom),466
C-H,C=[C]CC1C(=O)NC(=O)C1C#N + [H] (hydrogen atom),455
C-H,C=C[CH]C1C(=O)NC(=O)C1C#N + [H] (hydrogen atom),372
C-H,C=CC[C]1C(=O)NC(=O)C1C#N + [H] (hydrogen atom),389
N-H,C=CCC1C(=O)[N]C(=O)C1C#N + [H] (hydrogen atom),518
C-H,C=CCC1[C](C#N)C(=O)NC1=O + [H] (hydrogen atom),368

C=CCC1C(=O)NC(=O)C1CO:

bond,radicals formed,bond dissociation enthalpy (kJ/mol)
C-C,[CH]=C (vinyl radical) + [CH2]C1C(=O)NC(=O)C1CO,425
C-C,[CH2]C=C (allyl radical) + O=C1[CH]C(CO)C(=O)N1,297
C-C,C=CCC1[CH]C(=O)NC1=O + [CH2]O,350
C-O,[CH2]C1C(=O)NC(=O)C1CC=C + [OH] (hydroxyl radical),402
C-H,[CH]=CCC1C(=O)NC(=O)C1CO + [H] (hydrogen atom),468
C-H,C=[C]CC1C(=O)NC(=O)C1CO + [H] (hydrogen atom),453
C-H,C=C[CH]C1C(=O)NC(=O)C1CO + [H] (hydrogen atom),369
C-H,C=CC[C]1C(=O)NC(=O)C1CO + [H] (hydrogen atom),385
N-H,C=CCC1C(=O)[N]C(=O)C1CO + [H] (hydrogen atom),512
C-H,C=CCC1[C](CO)C(=O)NC1=O + [H] (hydrogen atom),390
C-H,C=CCC1C(=O)NC(=O)C1[CH]O + [H] (hydrogen atom),397
O-H,C=CCC1C(=O)NC(=O)C1C[O] + [H] (hydrogen atom),445